# Heats of reaction, calculated (gas phase, 298.15 K, ±0.03 eV)

| reaction | reaction enthalpy (eV) |
| --- | --- |
| N#Cc1nccc([N+](=O)[O-])n1 + 3 hydrogen ([H][H]) = N#Cc1nccc(N)n1 + 2 water (O) | -5.485 |
| N#Cc1nccc([N+](=O)[O-])n1 + nitric acid (O[N+](=O)[O-]) = N#Cc1ncc([N+](=O)[O-])c([N+](=O)[O-])n1 + water (O) | -0.665 |
| N#Cc1nccc([N+](=O)[O-])n1 + methane (C) = hydrogen cyanide (C#N) + Cc1nccc([N+](=O)[O-])n1 | -0.120 |
| N#Cc1nccc([N+](=O)[O-])n1 + nitric acid (O[N+](=O)[O-]) = N#Cc1nc([N+](=O)[O-])cc([N+](=O)[O-])n1 + water (O) | -0.912 |